**Computed tautomeric equilibria (isolated molecules, 298.15 K, ±1.2 to 3 kJ/mol)**

| tautomer A | tautomer B | ΔH (A to B) (kJ/mol) | ΔG (A to B) (kJ/mol) |
| --- | --- | --- | --- |
| NC(C(O)=NCBr)C(F)(F)F | NC(C(=O)NCBr)C(F)(F)F | -58.0 | -58.7 |
| NC(=C(O)NCBr)C(F)(F)F | NC(C(=O)NCBr)C(F)(F)F | -65.5 | -67.0 |
| N=C(C(O)NCBr)C(F)(F)F | NC(C(=O)NCBr)C(F)(F)F | -112.1 | -111.1 |
| O=CCOC(O)=CCc1ccccc1 | O=CCOC(=O)CCc1ccccc1 | -110.8 | -110.6 |
| OC=COC(O)=CCc1ccccc1 | O=CCOC(=O)CCc1ccccc1 | -138.4 | -136.4 |
| O=C(CCc1ccccc1)OC=CO | O=CCOC(=O)CCc1ccccc1 | -24.8 | -24.7 |
| C=C(O)NCC(O)C(O)C(=C)O | CC(=O)NCC(O)C(O)C(C)=O | -177.1 | -179.0 |
| CC(=O)NCC(O)C(=O)C(C)O | CC(=O)NCC(O)C(O)C(C)=O | -11.3 | -17.2 |
| C=C(O)NCC(=O)C(O)C(C)O | CC(=O)NCC(O)C(O)C(C)=O | -128.1 | -129.0 |
| CC(O)=NC=C(O)C(O)C(C)O | CC(=O)NCC(O)C(O)C(C)=O | -97.0 | -97.0 |
| CCC(N)C(O)=NC[N+](=O)[O-] | CCC(N)C(=O)NC[N+](=O)[O-] | -58.6 | -59.6 |
| CCC(N)C(O)=NC=[N+]([O-])O | CCC(N)C(=O)NC[N+](=O)[O-] | -84.9 | -86.3 |
| CCC(N)=C(O)NC[N+](=O)[O-] | CCC(N)C(=O)NC[N+](=O)[O-] | -100.9 | -98.2 |
| CC=C(N)C(O)NC[N+](=O)[O-] | CCC(N)C(=O)NC[N+](=O)[O-] | -93.9 | -92.1 |
| [O-][N+](O)=CC=NCCO | O=[N+]([O-])CC=NCCO | -26.2 | -27.0 |
| O=[N+]([O-])C=CNCCO | O=[N+]([O-])CC=NCCO | 23.1 | 20.7 |
| [O-][N+](O)=C=CNCCO | O=[N+]([O-])CC=NCCO | -163.5 | -163.0 |
| OC1=CCC1Br | O=C1CCC1Br | -49.0 | -50.2 |
| OC1=C(Br)CC1 | O=C1CCC1Br | -46.5 | -47.8 |
| Cc1ccc(C=C(O)CCCO)cc1 | Cc1ccc(CC(=O)CCCO)cc1 | -36.2 | -37.4 |
| Cc1ccc(CC(O)=CCCO)cc1 | Cc1ccc(CC(=O)CCCO)cc1 | -44.1 | -44.6 |